Calculated reaction thermochemistry (isolated molecules, 298.15 K, ±0.6 kcal/mol)

reaction	type	reaction enthalpy (kcal/mol)	ΔG (kcal/mol)
C=CCC(=O)NCCN + methane, C → 1-butene, C=CCC + NCCNC=O	exchange of groups with methane	8.1	6.1
C=CCC(=O)NCCN + hydrogen chloride, Cl → CC(Cl)CC(=O)NCCN	addition of hydrogen chloride to the C=C bond	-18.9	-7.6
C=CCC(=O)NCCc1ccccc1 + hydrogen chloride, Cl → O=C(CCCCl)NCCc1ccccc1	addition of hydrogen chloride to the C=C bond	-15.7	-4.6
C=CCC(=O)NCCc1ccccc1 + methane, C → 1-butene, C=CCC + O=CNCCc1ccccc1	exchange of groups with methane	9.1	6.4
C=CCC(=O)NCN + 1,3-butadiene, C=CC=C → NCNC(=O)CC1CC=CCC1	Diels-Alder reaction with 1,3-butadiene	-39.9	-24.9
C=CCC(=O)NCN + water, O → C=CCC(=O)O + NCN	hydrolysis of the C(=O)-N bond	7.2	6.1